**Electron affinities of radicals (computed, gas phase, 298.15 K, ±3 kJ/mol)**

radical	anion	electron affinity (kJ/mol)
[CH2]S(=O)(=O)c1cc(C=Nc2cnoc2)nn1CO	[CH2-]S(=O)(=O)c1cc(C=Nc2cnoc2)nn1CO	310.8
[CH2]S(=O)(=O)c1cc(CN)cc(O)c1C(=O)OC1CCCOC1	[CH2-]S(=O)(=O)c1cc(CN)cc(O)c1C(=O)OC1CCCOC1	244.5
CS(=O)(=O)c1cc(C[NH])cc(O)c1C(=O)OC1CCCOC1	CS(=O)(=O)c1cc(C[NH-])cc(O)c1C(=O)OC1CCCOC1	172.3
CS(=O)(=O)c1cc(CN)cc([O])c1C(=O)OC1CCCOC1	CS(=O)(=O)c1cc(CN)cc([O-])c1C(=O)OC1CCCOC1	307.7
[CH2]S(=O)(=O)c1cc(F)cc2ncncc12	[CH2-]S(=O)(=O)c1cc(F)cc2ncncc12	287.2
[CH2]S(=O)(=O)c1cc(NCC#N)c2nnncc2n1	[CH2-]S(=O)(=O)c1cc(NCC#N)c2nnncc2n1	290.4
CS(=O)(=O)c1cc([N]CC#N)c2nnncc2n1	CS(=O)(=O)c1cc([N-]CC#N)c2nnncc2n1	397.2
CS(=O)(=O)c1cc(N[CH]C#N)c2nnncc2n1	CS(=O)(=O)c1cc(N[CH-]C#N)c2nnncc2n1	272.8
[CH2]S(=O)(=O)c1cc2c(C=NC3CCNC3)cncc2[nH]1	[CH2-]S(=O)(=O)c1cc2c(C=NC3CCNC3)cncc2[nH]1	280.6
CS(=O)(=O)c1cc2c(C=NC3CC[N]C3)cncc2[nH]1	CS(=O)(=O)c1cc2c(C=NC3CC[N-]C3)cncc2[nH]1	123.0
CS(=O)(=O)C1=Cc2c(C=NC3CCNC3)cncc2[N]1	CS(=O)(=O)c1cc2c(C=NC3CCNC3)cncc2[n-]1	357.1